Computed conformers (isolated molecules, atoms numbered as in the SMILES, hydrogens last, machine-learned potential, ±0.4 kJ/mol):

O=C(OCO)[C@H](O)F

conformer: shape | energy above the lowest (kJ/mol)
1: O1-C2-O3-C4 3°; C2-O3-C4-O5 -68°; O3-C4-O5-H11 76°; O1-C2-C6-O7 19°; C2-C6-O7-H13 -29°; hydrogen bond O5-H···O1 2.27 Å; hydrogen bond O7-H···O1 2.17 Å | 0.0
2: O1-C2-O3-C4 0°; C2-O3-C4-O5 67°; O3-C4-O5-H11 -75°; O1-C2-C6-O7 22°; C2-C6-O7-H13 -31°; hydrogen bond O5-H···O1 2.26 Å; hydrogen bond O7-H···O1 2.18 Å | 1.1
3: O1-C2-O3-C4 -2°; C2-O3-C4-O5 69°; O3-C4-O5-H11 -76°; O1-C2-C6-O7 -134°; C2-C6-O7-H13 -45°; hydrogen bond O5-H···O1 2.28 Å | 6.3
4: O1-C2-O3-C4 3°; C2-O3-C4-O5 -178°; O3-C4-O5-H11 -71°; O1-C2-C6-O7 20°; C2-C6-O7-H13 -27°; hydrogen bond O7-H···O1 2.16 Å | 12.1
5: O1-C2-O3-C4 -2°; C2-O3-C4-O5 -179°; O3-C4-O5-H11 73°; O1-C2-C6-O7 -136°; C2-C6-O7-H13 -44° | 19.3

O=C(OCS)[C@H](O)Cc1ccccc1

1: O1-C2-O3-C4 -1°; C2-O3-C4-S5 -77°; O3-C4-S5-H17 79°; O1-C2-C6-O7 7°; C2-C6-O7-H19 -4°; hydrogen bond O7-H···O1 2.05 Å | 0.0
2: O1-C2-O3-C4 5°; C2-O3-C4-S5 161°; O3-C4-S5-H17 73°; O1-C2-C6-O7 3°; C2-C6-O7-H19 -5°; hydrogen bond O7-H···O1 2.05 Å | 0.1
3: O1-C2-O3-C4 5°; C2-O3-C4-S5 156°; O3-C4-S5-H17 73°; O1-C2-C6-O7 4°; C2-C6-O7-H19 -7°; hydrogen bond O7-H···O1 2.06 Å | 0.1
4: O1-C2-O3-C4 5°; C2-O3-C4-S5 167°; O3-C4-S5-H17 -78°; O1-C2-C6-O7 1°; C2-C6-O7-H19 0°; hydrogen bond O7-H···O1 2.04 Å | 1.3
5: O1-C2-O3-C4 -5°; C2-O3-C4-S5 -173°; O3-C4-S5-H17 -77°; O1-C2-C6-O7 -166°; C2-C6-O7-H19 -43° | 6.8

O=C(OCS)[C@H](O)F

1: O1-C2-O3-C4 1°; C2-O3-C4-S5 -78°; O3-C4-S5-H11 80°; O1-C2-C6-O7 20°; C2-C6-O7-H13 -29°; hydrogen bond O7-H···O1 2.17 Å | 0.0
2: O1-C2-O3-C4 -2°; C2-O3-C4-S5 -77°; O3-C4-S5-H11 80°; O1-C2-C6-O7 -142°; C2-C6-O7-H13 -45° | 8.0
3: O1-C2-O3-C4 2°; C2-O3-C4-S5 -174°; O3-C4-S5-H11 -74°; O1-C2-C6-O7 20°; C2-C6-O7-H13 -28°; hydrogen bond O7-H···O1 2.17 Å | 8.4
4: O1-C2-O3-C4 -1°; C2-O3-C4-S5 177°; O3-C4-S5-H11 75°; O1-C2-C6-O7 -138°; C2-C6-O7-H13 -45° | 14.7